## Proton affinities, computed (isolated molecules, 298.15 K, ±0.5 kcal/mol)

### CCCC(C)OO

ion formed: atom; proton affinity (kcal/mol)
CCCC(C)[OH+]O: O; 186.9
CCCC(C)O[OH2+]: O; 177.1

### CC(=O)NC1CCC2CCCC2C1

CC(=[OH+])NC1CCC2CCCC2C1: O; 218.9

### CC(=O)Oc1ccc2ccc(S)cc2n1

CC(=O)Oc1ccc2ccc(S)cc2[nH+]1: N; 230.3
CC(=O)Oc1ccc2ccc([SH2+])cc2n1: S; 189.3

### O=C(O)C1C=CC1

OC(=[OH+])C1C=CC1: O; 196.5

### c1cc2scnc2cn1

c1cc2scnc2c[nH+]1: N; 223.4
c1cc2sc[nH+]c2cn1: N; 211.0

### CN(C)CC#CCBr

C[NH+](C)CC#CCBr: N; 225.9

### CCc1ccnc(N)n1

CCc1cc[nH+]c(N)n1: N; 224.0
CCc1ccnc(N)[nH+]1: N; 223.6
CCc1ccnc([NH3+])n1: N; 207.2

### O=C(O)CCBr

OC(=[OH+])CCBr: O; 192.7

### CCC(=O)c1cccc(C(F)(F)F)c1

CCC(=[OH+])c1cccc(C(F)(F)F)c1: O; 200.9

### CC(=O)NCNC(=O)NCC(=O)O

CC(=[OH+])NCNC(=O)NCC(=O)O: O; 228.5
CC(=O)NCNC(=[OH+])NCC(=O)O: O; 222.5

### CC(=O)C=CC(=O)CC(C)(C)C

CC(=O)C=CC(=[OH+])CC(C)(C)C: O; 214.5
CC(=[OH+])C=CC(=O)CC(C)(C)C: O; 199.0